# Geometry, computed (gas phase, Å, at the energy minimum)

44
C19H21N3O
C -1.197 1.027 0.625
C 2.969 1.106 1.607
H 0.814 3.560 -1.634
H 3.601 1.897 1.988
O 0.530 -1.874 0.031
C -1.747 0.029 -0.203
N -0.036 3.214 -2.049
H -0.165 2.909 0.614
H -1.193 -1.183 2.164
H 2.335 0.534 -3.632
H -2.129 -2.642 1.942
C 3.306 1.664 -2.064
H -0.660 -3.459 0.198
C 1.494 -0.783 1.967
H 3.817 2.324 -2.751
H -3.433 -0.063 1.955
H 1.167 -0.980 -2.081
H -4.229 -1.582 1.530
C -1.520 -1.902 1.412
H -3.589 -1.726 -1.363
C -0.599 2.148 -1.368
H -1.230 0.938 1.702
H 2.444 0.358 3.527
C -2.427 -1.200 0.384
H 4.110 2.600 -0.320
C 2.817 0.956 0.204
H -4.344 -0.188 0.447
C 1.320 -0.939 0.613
C -0.325 -2.660 0.854
H 0.250 -3.115 1.664
N -1.164 1.205 -2.110
H 0.997 -1.433 2.671
C -2.842 -2.176 -0.712
H -3.269 -3.072 -0.256
C 2.326 0.251 2.458
C -0.610 2.111 0.037
C 1.990 -0.075 -0.306
H 0.081 3.004 -3.029
C -3.685 -0.727 1.126
C 3.470 1.819 -0.710
N -1.739 0.150 -1.521
C 1.824 -0.210 -1.705
C 2.471 0.642 -2.565
H -2.001 -2.459 -1.341
SMILES: CC(C)(CCOc1cccc2ccccc12)c1ccc(N)nn1

37
C10H13BF3N3O7
N 0.867 1.176 -0.892
H -4.599 -0.327 3.763
C 1.641 -1.112 0.718
C -0.835 -1.171 1.291
C 0.401 -0.167 -0.751
N 0.361 1.047 1.367
H 1.879 1.316 -3.756
O -3.286 -2.109 2.534
O 1.704 2.903 -2.107
H -3.094 0.529 4.163
H 1.124 1.101 2.027
C 1.385 1.744 -2.015
F -2.093 0.912 -0.492
H 1.652 -2.025 1.304
H 2.121 -2.457 -3.114
N -1.722 -0.489 2.092
C 1.443 -1.301 -0.810
H 0.871 -2.215 -0.969
C -3.693 0.107 3.356
F -2.785 -0.253 -2.172
O 3.731 -0.394 -1.332
C 0.592 2.002 0.279
C 0.320 -0.298 0.799
O 2.882 -1.923 -2.887
H -3.948 0.912 2.668
H 2.502 -0.487 0.946
C -2.919 -0.968 2.634
B 2.711 -1.196 -1.747
O -0.732 -0.497 -1.562
O -0.904 -2.335 0.980
H 1.440 2.653 0.476
O 1.493 0.842 -3.011
C -1.742 0.379 -1.674
H -1.488 0.487 2.209
H -0.292 2.618 0.109
H 4.469 -0.407 -1.946
F -1.459 1.404 -2.481
SMILES: CC(=O)NC(=O)[C@@]12C[C@H](B(O)O)[C@]1(OC(F)(F)F)N(C(=O)O)CN2

31
C13H17N
H -0.255 2.840 1.787
H -0.290 -4.268 0.047
C -2.593 1.281 0.995
H 3.302 -0.160 0.153
H -2.445 2.640 -0.642
H -0.900 3.925 0.542
C -1.951 1.735 -0.284
C 0.918 -2.519 0.331
H 1.727 -2.792 -3.428
C 1.433 0.769 0.611
C 1.497 -2.719 -2.375
H 2.513 -0.793 1.578
C 2.327 -0.445 0.558
H -2.193 0.373 1.435
H 1.777 1.582 1.238
C 0.650 -3.648 -1.781
H -2.063 0.969 -1.053
H 0.221 -4.447 -2.369
C -0.201 3.111 0.726
C 1.769 -1.581 -0.253
H 0.690 -2.440 1.387
C 2.051 -1.694 -1.614
C -3.576 1.939 1.607
C 0.289 0.888 -0.079
H 0.806 3.463 0.509
H -3.981 2.852 1.189
H -4.005 1.584 2.533
C 0.363 -3.547 -0.424
H 2.707 -0.969 -2.079
N -0.526 2.010 -0.151
H -0.060 0.064 -0.691
SMILES: C=CCN(C)/C=C/Cc1ccccc1

31
C13H17N
H 0.357 3.906 0.898
C 0.064 -2.563 -0.509
C 0.005 3.611 -0.099
C -0.603 -1.771 1.653
C 1.601 1.090 -1.387
H 1.649 1.874 0.586
H -2.862 0.392 1.024
H 0.034 -2.477 -1.588
C -1.490 -0.590 -0.424
H -1.146 -1.066 2.268
H -0.910 -0.191 -1.259
H 0.189 1.972 -2.666
H -1.927 2.544 1.045
H 0.193 -2.844 3.331
H -0.892 4.178 -0.336
C 0.827 -3.560 0.085
H 1.386 -4.249 -0.532
C 0.928 1.375 -0.077
C 0.876 -3.668 1.472
H 0.682 0.432 0.412
H -2.361 -1.080 -0.866
C 0.159 -2.771 2.253
H 2.540 0.552 -1.315
C -1.971 0.543 0.431
C -0.663 -1.656 0.266
C -1.424 1.769 0.475
N -0.270 2.190 -0.185
H 1.471 -4.442 1.937
C 1.126 1.438 -2.581
H 1.661 1.192 -3.486
H 0.773 3.871 -0.825
SMILES: C=CCN(C)/C=C\Cc1ccccc1

17
C6H8ClNO
H -2.610 1.802 -0.076
H 1.373 0.034 -1.307
H -2.634 -0.552 -0.477
H 1.949 -1.275 1.899
O 1.022 -1.440 1.698
H -1.174 1.670 0.923
C 0.660 -0.568 0.648
C -1.699 -0.145 -0.120
C -0.806 1.932 -1.105
H -0.856 -2.045 0.101
C 1.630 -0.668 -0.520
Cl 3.282 -0.262 0.034
N -0.139 2.342 -1.956
C -0.705 -0.976 0.192
C -1.616 1.363 -0.025
H 0.660 0.470 0.997
H 1.665 -1.683 -0.906
SMILES: N#CC/C=C\[C@@H](O)CCl

31
C13H16OS
C 3.995 -1.885 -1.986
H 2.629 0.843 1.320
H 5.034 -1.596 -1.806
C -3.781 1.072 -0.036
S 2.312 0.812 -1.614
C 3.212 -0.293 -0.446
H -0.798 0.089 1.217
H -1.683 -0.855 -1.392
C 2.632 -0.164 0.924
H 3.944 -2.954 -2.167
H 1.698 -1.009 2.601
C -4.434 1.386 1.153
H 4.231 0.112 -0.467
H -1.955 0.632 3.329
C 0.714 0.113 -1.438
C 2.116 -1.176 1.618
H -4.285 1.467 3.293
H -5.450 1.754 1.127
H -2.386 0.561 -2.155
H 0.681 -0.970 -1.403
C -0.405 0.840 -1.409
C -1.771 0.231 -1.316
H -0.344 1.923 -1.419
H 3.618 -1.343 -2.854
H -4.294 1.197 -0.981
C -3.780 1.227 2.368
H 2.108 -2.180 1.222
C -2.470 0.756 2.387
O 3.202 -1.630 -0.842
C -2.472 0.595 -0.027
C -1.821 0.445 1.199
SMILES: C=C[C@@H](OC)S/C=C/Cc1ccccc1